## Reaction enthalpies from bond strengths, calculated (gas phase, 298.15 K, bond dissociation enthalpies in kJ/mol, machine-learned potential, ±2 kJ/mol)

C[Si](C)(C)CN=CC1CC1 + [H][H] (hydrogen) -> C=NC[Si](C)(C)C + C1CC1 (cyclopropane); broken C-C in C[Si](C)(C)CN=CC1CC1 421.0, H-H in [H][H] (hydrogen) 435.4; formed C-H in C=NC[Si](C)(C)C 405.9, C-H in C1CC1 (cyclopropane) 454.7; ΔH 856.4 - 860.6 = -4.2 kJ/mol

Cc1ccc(CN=CC#N)cc1 + [H][H] (hydrogen) -> C (methane) + N#CC=NCc1ccccc1; broken C-C in Cc1ccc(CN=CC#N)cc1 433.1, H-H in [H][H] (hydrogen) 435.4; formed C-H in C (methane) 438.0, C-H in N#CC=NCc1ccccc1 472.5; ΔH 868.5 - 910.5 = -42.0 kJ/mol

FC(F)(F)CN=CCc1ccccc1 + N (ammonia) -> NCN=CCc1ccccc1 + FC(F)F (fluoroform); broken C-C in FC(F)(F)CN=CCc1ccccc1 368.5, N-H in N (ammonia) 448.6; formed C-N in NCN=CCc1ccccc1 322.6, C-H in FC(F)F (fluoroform) 446.1; ΔH 817.1 - 768.7 = 48.4 kJ/mol

FC(F)(F)OCN=CS + O (water) -> ON=CS + COC(F)(F)F; broken N-C in FC(F)(F)OCN=CS 328.8, O-H in O (water) 496.4; formed N-O in ON=CS 264.0, C-H in COC(F)(F)F 421.7; ΔH 825.2 - 685.7 = 139.5 kJ/mol

FC(F)(F)c1ccc(C=NCCCl)cc1 + ClCl (chlorine) -> Cl (hydrogen chloride) + FC(F)(F)c1ccc(C=NCCCl)cc1Cl; broken H-C in FC(F)(F)c1ccc(C=NCCCl)cc1 477.3, Cl-Cl in ClCl (chlorine) 242.0; formed H-Cl in Cl (hydrogen chloride) 431.1, C-Cl in FC(F)(F)c1ccc(C=NCCCl)cc1Cl 396.6; ΔH 719.3 - 827.7 = -108.4 kJ/mol